Conformers of C=C([C@@H]1CCCC[C@H]1[Si](C)(C)C)S(=O)(=O)Nc1nnon1 (computed, isolated molecules, atoms numbered as in the SMILES, hydrogens last, machine-learned potential, ±0.4 kJ/mol)

| conformer | shape | relative energy (kJ/mol) |
| --- | --- | --- |
| 1 | C1-C2-C3-C4 69°; C7-C8-Si9-C10 -55°; C1-C2-S13-O14 137°; C2-S13-N16-C17 79°; S13-N16-C17-N18 159°; C2 on C3 equatorial; Si9 on C8 equatorial | 0.00 |
| 2 | C1-C2-C3-C4 68°; C7-C8-Si9-C10 65°; C1-C2-S13-O14 139°; C2-S13-N16-C17 71°; S13-N16-C17-N18 175°; C2 on C3 equatorial; Si9 on C8 equatorial | 0.28 |
| 3 | C1-C2-C3-C4 89°; C7-C8-Si9-C10 77°; C1-C2-S13-O14 -6°; C2-S13-N16-C17 -82°; S13-N16-C17-N18 -161°; C2 on C3 equatorial; Si9 on C8 equatorial | 0.56 |
| 4 | C1-C2-C3-C4 -109°; C7-C8-Si9-C10 -43°; C1-C2-S13-O14 163°; C2-S13-N16-C17 83°; S13-N16-C17-N18 163°; C2 on C3 equatorial; Si9 on C8 equatorial | 14.14 |
| 5 | C1-C2-C3-C4 125°; C7-C8-Si9-C10 77°; C1-C2-S13-O14 149°; C2-S13-N16-C17 91°; S13-N16-C17-N18 -45°; C2 on C3 axial; Si9 on C8 axial | 16.84 |